Relaxed molecules: computed positions (Å); atoms in the order of the SMILES, hydrogens last

**OC/C=C/C=C\C=C\c1ccco1**

C3=C4 E: C2 and C5 on opposite sides
C5=C6 Z: C4 and C7 on the same side
C7=C8 E: C6 and C9 on opposite sides

atom x y z
O1 3.035 -4.133 1.870
C2 2.737 -2.791 2.236
C3 2.981 -1.839 1.114
C4 2.025 -1.062 0.580
C5 2.266 -0.148 -0.518
C6 1.349 0.667 -1.088
C7 -0.038 0.782 -0.711
C8 -0.889 1.619 -1.339
C9 -2.280 1.774 -1.015
C10 -3.255 2.565 -1.552
C11 -4.450 2.292 -0.818
C12 -4.114 1.360 0.107
O13 -2.799 1.031 0.005
H14 2.533 -4.334 1.077
H15 1.704 -2.699 2.585
H16 3.395 -2.574 3.077
H17 3.988 -1.812 0.709
H18 1.026 -1.114 0.997
H19 3.277 -0.128 -0.907
H20 1.674 1.299 -1.907
H21 -0.417 0.174 0.100
H22 -0.534 2.237 -2.155
H23 -3.126 3.252 -2.368
H24 -5.421 2.730 -0.957
H25 -4.665 0.853 0.876

**CC(=O)C[C@@H]1CC[C@@H](NC(C)=O)C1**

C8 [C@@H]: H24, N9, C13 clockwise seen from C7

atom x y z
C1 1.042 -1.052 4.349
C2 0.310 -0.975 3.033
O3 -0.759 -1.520 2.865
C4 0.983 -0.172 1.941
C5 0.331 -0.305 0.580
C6 0.480 -1.687 -0.061
C7 0.210 -1.456 -1.560
C8 0.343 0.065 -1.795
N9 -0.964 0.644 -2.066
C10 -1.094 1.908 -2.544
C11 -2.508 2.375 -2.793
O12 -0.129 2.621 -2.764
C13 0.929 0.607 -0.487
H14 1.381 -0.063 4.657
H15 1.931 -1.673 4.228
H16 0.398 -1.485 5.108
H17 0.977 0.873 2.271
H18 2.039 -0.459 1.894
H19 -0.734 -0.081 0.686
H20 1.509 -2.030 0.083
H21 -0.179 -2.429 0.383
H22 0.909 -2.008 -2.186
H23 -0.788 -1.795 -1.839
H24 0.982 0.306 -2.641
H25 -1.788 0.100 -1.896
H26 -3.259 1.631 -2.534
H27 -2.605 2.632 -3.845
H28 -2.681 3.279 -2.213
H29 0.713 1.665 -0.356
H30 2.016 0.481 -0.502

**C=CCC/N=C(\CCC(C)=O)OC**

N5=C6 E: C4 and O12 on opposite sides

atom x y z
C1 3.332 2.000 -2.917
C2 2.636 1.090 -2.238
C3 2.139 1.274 -0.840
C4 0.612 1.291 -0.779
N5 0.155 1.492 0.585
C6 -0.154 0.482 1.283
C7 -0.170 -0.972 0.906
C8 -1.558 -1.388 0.436
C9 -1.628 -2.842 0.024
C10 -2.984 -3.355 -0.384
O11 -0.645 -3.550 0.021
O12 -0.584 0.634 2.557
C13 -0.679 1.981 3.016
H14 3.657 1.821 -3.932
H15 3.598 2.950 -2.469
H16 2.387 0.151 -2.721
H17 2.499 0.460 -0.205
H18 2.520 2.205 -0.420
H19 0.246 2.125 -1.378
H20 0.218 0.376 -1.234
H21 0.111 -1.561 1.777
H22 0.560 -1.178 0.128
H23 -1.876 -0.783 -0.418
H24 -2.300 -1.210 1.218
H25 -3.418 -2.715 -1.151
H26 -2.900 -4.374 -0.750
H27 -3.656 -3.330 0.474
H28 -1.050 1.914 4.032
H29 -1.363 2.550 2.391
H30 0.295 2.462 2.991

**C#C[C@@H](O)/C=C\CO**

C3 [C@@H]: H10, O4, C5 clockwise seen from C2
C5=C6 Z: C3 and C7 on the same side

atom x y z
C1 -1.778 2.528 -1.672
C2 -1.333 1.654 -0.971
C3 -0.771 0.575 -0.151
O4 -1.488 -0.648 -0.371
C5 0.712 0.423 -0.412
C6 1.533 -0.431 0.205
C7 1.243 -1.417 1.297
O8 -0.039 -1.358 1.869
H9 -2.183 3.300 -2.277
H10 -0.944 0.800 0.899
H11 -1.371 -0.892 -1.293
H12 1.122 1.058 -1.187
H13 2.567 -0.443 -0.125
H14 1.949 -1.239 2.110
H15 1.464 -2.421 0.914
H16 -0.684 -1.489 1.165